Calculated conformers (isolated molecules, atoms numbered as in the SMILES, hydrogens last, from a machine-learned potential, ±0.004 eV)

CNc1nnccc1C(C)(C)CS(C)(=O)=O:

conformer	shape	ΔE (eV)
1	C1-N2-C3-N4 10°; C7-C8-C9-C10 -111°; C8-C9-C12-S13 137°; C9-C12-S13-C14 177°; hydrogen bond N2-H···O16 2.16 Å	0.000
2	C1-N2-C3-N4 11°; C7-C8-C9-C10 -119°; C8-C9-C12-S13 -57°; C9-C12-S13-C14 78°	0.052
3	C1-N2-C3-N4 -1°; C7-C8-C9-C10 -113°; C8-C9-C12-S13 -44°; C9-C12-S13-C14 -164°; hydrogen bond N2-H···O16 2.12 Å	0.109
4	C1-N2-C3-N4 -9°; C7-C8-C9-C10 -4°; C8-C9-C12-S13 72°; C9-C12-S13-C14 -159°	0.140

CNc1nnccc1[C@H](C[C@]1(S)C[C@H]2CCCC[C@]2(OC)S1)SC:

conformer	shape	ΔE (eV)
1	C1-N2-C3-N4 -10°; C7-C8-C9-C10 -118°; C8-C9-C10-C11 64°; C9-C10-C11-S12 52°; C10-C11-S12-H34 171°; C13 on C14 equatorial; O20 on C19 axial; S22 on C19 equatorial	0.000
2	C1-N2-C3-N4 -10°; C7-C8-C9-C10 -117°; C8-C9-C10-C11 62°; C9-C10-C11-S12 47°; C10-C11-S12-H34 55°; C13 on C14 equatorial; O20 on C19 axial; S22 on C19 equatorial	0.016
3	C1-N2-C3-N4 8°; C7-C8-C9-C10 24°; C8-C9-C10-C11 90°; C9-C10-C11-S12 68°; C10-C11-S12-H34 -180°; C13 on C14 equatorial; O20 on C19 axial; S22 on C19 equatorial	0.114
4	C1-N2-C3-N4 8°; C7-C8-C9-C10 20°; C8-C9-C10-C11 153°; C9-C10-C11-S12 179°; C10-C11-S12-H34 56°; C13 on C14 equatorial; O20 on C19 axial; S22 on C19 equatorial	0.115
5	C1-N2-C3-N4 -14°; C7-C8-C9-C10 50°; C8-C9-C10-C11 79°; C9-C10-C11-S12 173°; C10-C11-S12-H34 57°; C13 on C14 equatorial; O20 on C19 axial; S22 on C19 equatorial	0.215

CNc1nnccc1[C@H](C[C@]1(S)C[C@H]2CCCC[C@@]2(OC)S1)SC:

conformer	shape	ΔE (eV)
1	C1-N2-C3-N4 -5°; C7-C8-C9-C10 102°; C8-C9-C10-C11 155°; C9-C10-C11-S12 86°; C10-C11-S12-H34 -54°; C13 on C14 equatorial; O20 on C19 equatorial; S22 on C19 axial	0.000
2	C1-N2-C3-N4 -8°; C7-C8-C9-C10 94°; C8-C9-C10-C11 148°; C9-C10-C11-S12 177°; C10-C11-S12-H34 55°; C13 on C14 axial; O20 on C19 axial; S22 on C19 equatorial	0.005
3	C1-N2-C3-N4 -9°; C7-C8-C9-C10 -114°; C8-C9-C10-C11 146°; C9-C10-C11-S12 -173°; C10-C11-S12-H34 -59°; C13 on C14 axial; O20 on C19 axial; S22 on C19 equatorial	0.056
4	C1-N2-C3-N4 7°; C7-C8-C9-C10 21°; C8-C9-C10-C11 170°; C9-C10-C11-S12 87°; C10-C11-S12-H34 -60°; C13 on C14 axial; O20 on C19 axial; S22 on C19 equatorial	0.113

CNc1nnccc1[C@H](C[C@]1(S)C[C@@H]2CCCC[C@]2(OC)S1)SC:

conformer	shape	ΔE (eV)
1	C1-N2-C3-N4 -9°; C7-C8-C9-C10 -116°; C8-C9-C10-C11 129°; C9-C10-C11-S12 179°; C10-C11-S12-H34 75°; C13 on C14 axial; O20 on C19 axial; S22 on C19 equatorial	0.000
2	C1-N2-C3-N4 -8°; C7-C8-C9-C10 -116°; C8-C9-C10-C11 62°; C9-C10-C11-S12 -80°; C10-C11-S12-H34 166°; C13 on C14 axial; O20 on C19 axial; S22 on C19 equatorial	0.038
3	C1-N2-C3-N4 7°; C7-C8-C9-C10 27°; C8-C9-C10-C11 80°; C9-C10-C11-S12 59°; C10-C11-S12-H34 145°; C13 on C14 axial; O20 on C19 axial; S22 on C19 equatorial	0.119
4	C1-N2-C3-N4 -10°; C7-C8-C9-C10 -114°; C8-C9-C10-C11 148°; C9-C10-C11-S12 -55°; C10-C11-S12-H34 -57°	0.133
5	C1-N2-C3-N4 -9°; C7-C8-C9-C10 -117°; C8-C9-C10-C11 127°; C9-C10-C11-S12 177°; C10-C11-S12-H34 71°	0.149